**Reaction enthalpies from bond strengths (calculated, isolated molecules, 298.15 K, bond dissociation enthalpies in kcal/mol, ±0.5 kcal/mol)**

ON=CC1CCC1 + ammonia, N -> hydroxylamine, NO + N=CC1CCC1
Broken: O-N in ON=CC1CCC1 61.3, N-H in ammonia, N 107.2
Formed: O-N in hydroxylamine, NO 63.6, N-H in N=CC1CCC1 89.5
ΔH = 168.5 - 153.1 = 15.4 kcal/mol